Conformers, calculated (gas phase, atoms numbered as in the SMILES, hydrogens last, ±0.1 kcal/mol):

CC[C@]12CCC[C@@H]1CC[C@@]2(CC1CCCCC1)C(N)=O:

| conformer | shape | relative energy (kcal/mol) |
| --- | --- | --- |
| 1 | C1-C2-C3-C4 -46°; C9-C10-C11-C12 69°; C10-C11-C12-C13 157°; C9-C10-C18-N19 -171°; C10-C18-N19-H50 -14°; C11 on C12 equatorial | 0.00 |
| 2 | C1-C2-C3-C4 -46°; C9-C10-C11-C12 51°; C10-C11-C12-C13 -172°; C9-C10-C18-N19 -171°; C10-C18-N19-H50 -170°; C11 on C12 equatorial | 0.09 |
| 3 | C1-C2-C3-C4 52°; C9-C10-C11-C12 77°; C10-C11-C12-C13 -67°; C9-C10-C18-N19 1°; C10-C18-N19-H50 174°; C11 on C12 equatorial | 3.70 |
| 4 | C1-C2-C3-C4 -44°; C9-C10-C11-C12 156°; C10-C11-C12-C13 57°; C9-C10-C18-N19 -50°; C10-C18-N19-H50 -167°; C11 on C12 equatorial | 3.78 |

C=C[C@H](S/C=C/C1CCC1)C(F)F:

| conformer | shape | relative energy (kcal/mol) |
| --- | --- | --- |
| 1 | C1-C2-C3-S4 -112°; C2-C3-S4-C5 73°; C3-S4-C5-C6 -136°; C5-C6-C7-C8 -133°; C2-C3-C11-F12 -62° | 0.00 |
| 2 | C1-C2-C3-S4 -8°; C2-C3-S4-C5 153°; C3-S4-C5-C6 -137°; C5-C6-C7-C8 -130°; C2-C3-C11-F12 -173° | 0.10 |
| 3 | C1-C2-C3-S4 -114°; C2-C3-S4-C5 -50°; C3-S4-C5-C6 134°; C5-C6-C7-C8 -112°; C2-C3-C11-F12 -62° | 0.18 |
| 4 | C1-C2-C3-S4 -111°; C2-C3-S4-C5 71°; C3-S4-C5-C6 -133°; C5-C6-C7-C8 -14°; C2-C3-C11-F12 57° | 0.18 |
| 5 | C1-C2-C3-S4 -110°; C2-C3-S4-C5 -59°; C3-S4-C5-C6 -137°; C5-C6-C7-C8 -130°; C2-C3-C11-F12 -65° | 0.56 |

C=C[C@H](S/C=C\C1CCC1)C(F)F:

| conformer | shape | relative energy (kcal/mol) |
| --- | --- | --- |
| 1 | C1-C2-C3-S4 -115°; C2-C3-S4-C5 71°; C3-S4-C5-C6 150°; C5-C6-C7-C8 -139°; C2-C3-C11-F12 57° | 0.00 |
| 2 | C1-C2-C3-S4 -116°; C2-C3-S4-C5 169°; C3-S4-C5-C6 140°; C5-C6-C7-C8 -140°; C2-C3-C11-F12 51° | 0.41 |
| 3 | C1-C2-C3-S4 -116°; C2-C3-S4-C5 72°; C3-S4-C5-C6 178°; C5-C6-C7-C8 -75°; C2-C3-C11-F12 58° | 1.05 |
| 4 | C1-C2-C3-S4 -114°; C2-C3-S4-C5 73°; C3-S4-C5-C6 -155°; C5-C6-C7-C8 144°; C2-C3-C11-F12 57° | 1.41 |
| 5 | C1-C2-C3-S4 -118°; C2-C3-S4-C5 169°; C3-S4-C5-C6 140°; C5-C6-C7-C8 176°; C2-C3-C11-F12 -68° | 1.62 |

CC(=O)Oc1cccc(OCC(N)=O)c1:

| conformer | shape | relative energy (kcal/mol) |
| --- | --- | --- |
| 1 | C1-C2-O4-C5 -177°; C2-O4-C5-C6 -108°; C8-C9-O10-C11 -173°; C9-O10-C11-C12 -75°; O10-C11-C12-N13 -22° | 0.00 |
| 2 | C1-C2-O4-C5 179°; C2-O4-C5-C6 104°; C8-C9-O10-C11 4°; C9-O10-C11-C12 -76°; O10-C11-C12-N13 -21° | 0.28 |
| 3 | C1-C2-O4-C5 179°; C2-O4-C5-C6 70°; C8-C9-O10-C11 177°; C9-O10-C11-C12 75°; O10-C11-C12-N13 24° | 0.33 |
| 4 | C1-C2-O4-C5 -178°; C2-O4-C5-C6 -120°; C8-C9-O10-C11 179°; C9-O10-C11-C12 -180°; O10-C11-C12-N13 2° | 0.41 |
| 5 | C1-C2-O4-C5 -180°; C2-O4-C5-C6 77°; C8-C9-O10-C11 179°; C9-O10-C11-C12 179°; O10-C11-C12-N13 -2° | 0.63 |